Reaction energies, computed (gas phase, 298.15 K, machine-learned potential, ±2 kJ/mol)

reaction: heat of reaction (kJ/mol)
- CC(N)(C#N)CF + C (methane) = CC(N)C#N + CCF: 17
- CC(N)(C#N)CF + O (water) = CC(N)(CF)C(N)=O: -92
- CC(N)(C#N)CF + ClCl (chlorine) = N#CC(N)(CF)CCl + Cl (hydrogen chloride): -105
- CC(N)(C#N)CF + ClCl (chlorine) = CC(N)(C#N)C(F)Cl + Cl (hydrogen chloride): -122
- CC(N)(C#N)CF + C (methane) = CC (ethane) + N#CC(N)CF: 29